## Computed electron affinities of radicals (isolated molecules, 298.15 K, ±0.5 kcal/mol)

radical: anion, electron affinity (kcal/mol)
- COC(=O)[CH]OS(=O)(=O)OC: COC(=O)[CH-]OS(=O)(=O)OC, 56.0